Enthalpies of isomers of C9H13NO3, calculated (gas phase, 298.15 K, machine-learned potential, ±0.01 eV):

isomer: ΔH relative to the lowest isomer listed (eV)
CC(=O)N/C(=C\OC(C)=O)C1CC1: 0.000
CC(=O)N/C(=C/OC(C)=O)C1CC1: 0.075